Conformers, calculated (isolated molecules, atoms numbered as in the SMILES, hydrogens last, from a machine-learned potential, ±0.004 eV):

CC[C@@H]1Cc2nccnc2N([C@@H](c2ccn[nH]2)C(F)(F)F)C[C@H]1Cl

conformer	shape	ΔE (eV)
1	C1-C2-C3-C4 66°; C10-N11-C12-C13 96°; N11-C12-C13-C14 108°; N11-C12-C18-F19 176°; hydrogen bond N17-H···N9 2.24 Å	0.000
2	C1-C2-C3-C4 -73°; C10-N11-C12-C13 96°; N11-C12-C13-C14 108°; N11-C12-C18-F19 177°; hydrogen bond N17-H···N9 2.25 Å	0.004
3	C1-C2-C3-C4 -165°; C10-N11-C12-C13 93°; N11-C12-C13-C14 103°; N11-C12-C18-F19 54°	0.038

CC[C@@H]1Cc2ncncc2[C@@H](Cc2ccnc(F)c2C#N)C1

conformer	shape	ΔE (eV)
1	C1-C2-C3-C4 -62°; C10-C11-C12-C13 -170°; C11-C12-C13-C14 76°	0.000
2	C1-C2-C3-C4 -171°; C10-C11-C12-C13 -173°; C11-C12-C13-C14 67°	0.016
3	C1-C2-C3-C4 -60°; C10-C11-C12-C13 -65°; C11-C12-C13-C14 100°	0.020
4	C1-C2-C3-C4 -169°; C10-C11-C12-C13 -65°; C11-C12-C13-C14 100°	0.026
5	C1-C2-C3-C4 -62°; C10-C11-C12-C13 64°; C11-C12-C13-C14 -79°	0.043